Calculated forces (kcal/mol/Å, ±0.2) and positions (Å), a distorted molecule. Atoms in the order of the SMILES, hydrogens last

## C#CN[C@@H](CF)C(=O)O

Energy above the relaxed shape: 29.9 kcal/mol

atom Fx Fy Fz x y z
C1 140.9 80.7 81.7 -2.406 -2.085 -0.506
C2 -27.4 -28.5 -49.4 -1.439 -1.566 0.114
N3 -99.3 -66.6 75.2 -0.202 -1.036 0.564
C4 34.6 28.2 118.2 0.412 -0.084 -0.261
C5 31.7 75.5 -48.5 -0.466 1.042 -0.569
F6 3.8 -41.1 -12.0 -0.864 1.895 0.490
C7 -18.5 29.5 -69.6 1.617 0.418 0.665
O8 3.5 -11.8 34.5 1.726 0.281 1.826
O9 -21.9 -22.5 -2.8 2.440 1.208 -0.095
H10 -64.9 -38.0 -28.0 -3.198 -2.583 -0.833
H11 24.5 2.8 -59.3 -0.366 -0.832 1.618
H12 15.3 -12.5 -59.8 0.864 -0.611 -1.016
H13 -13.0 -7.6 2.0 0.149 1.724 -1.199
H14 -26.9 1.9 4.8 -1.259 0.679 -1.184
H15 17.6 10.0 13.0 3.061 1.586 0.512